A distorted molecule: computed forces (kcal/mol/Å, ±0.2) and positions (Å); atoms in the order of the SMILES, hydrogens last

CC(C)[C@](N)(C#N)CC1CC1:

Energy above the relaxed shape: 3.4 kcal/mol

27
forces, positions
C 45.1 66.5 5.1 -0.259 -2.600 0.417
C 1.0 1.0 0.0 -0.855 -1.512 -0.472
C 0.0 -0.2 0.1 -1.081 -2.063 -1.877
C -0.1 0.2 0.4 -0.002 -0.224 -0.495
N 0.1 0.4 -0.4 -0.659 0.767 -1.341
C -0.1 0.1 0.0 1.354 -0.557 -1.008
N 0.2 -0.1 -0.1 2.407 -0.799 -1.425
C -0.9 0.5 -0.5 0.154 0.371 0.913
C -0.4 0.1 0.2 0.940 1.655 0.955
C 0.1 0.3 -0.5 0.787 2.550 2.149
C 0.6 -0.1 0.4 0.234 2.980 0.819
H 1.1 1.3 -0.1 -0.219 -2.307 1.464
H -48.3 -70.2 -5.5 -0.820 -3.429 0.356
H 1.0 1.4 0.2 0.749 -2.859 0.093
H 0.2 -0.1 0.0 -1.818 -1.195 -0.064
H 0.1 0.0 0.0 -1.687 -2.967 -1.825
H -0.1 -0.2 0.2 -1.608 -1.358 -2.517
H 0.0 0.0 0.0 -0.132 -2.326 -2.348
H -0.2 -0.2 0.0 -0.165 1.649 -1.277
H 0.0 0.1 0.3 -0.638 0.481 -2.311
H 0.3 -0.4 0.4 0.637 -0.364 1.554
H 0.5 -0.1 -0.2 -0.855 0.544 1.299
H 0.3 0.1 0.0 1.935 1.595 0.534
H -0.2 -0.2 0.0 1.664 3.056 2.521
H -0.1 0.0 0.0 0.081 2.245 2.908
H 0.0 -0.1 0.0 0.741 3.779 0.298
H -0.3 0.0 0.0 -0.838 2.958 0.692

Bond to hydrogen, length, relaxed length, force on H away from its neighbour:
C1–H12 1.088 1.088 0.3
C1–H13 1.003 1.089 85.4
C1–H14 1.090 1.090 0.5
C2–H15 1.093 1.093 -0.2
C3–H16 1.090 1.090 -0.1
C3–H17 1.088 1.088 -0.2
C3–H18 1.092 1.092 0.0
N5–H19 1.013 1.013 -0.3
N5–H20 1.012 1.012 -0.3
C8–H21 1.088 1.088 0.6
C8–H22 1.094 1.094 -0.5
C9–H23 1.082 1.082 0.3
C10–H24 1.079 1.079 -0.3
C10–H25 1.081 1.081 0.1
C11–H26 1.080 1.080 -0.1
C11–H27 1.080 1.080 0.3